# Calculated geometry of OC[C@H]1CC[C@]2(NO)N[C@@H]2C1, C7H14N2O2 (isolated molecules, Å, at the energy minimum)

Rotational constants (GHz): 1.507, 1.086, 0.884

25
OC[C@H]1CC[C@]2(NO)N[C@@H]2C1
H -2.6984 -0.3233 1.5670
C 1.2042 -0.1172 -0.5199
N 1.0293 -0.2970 -1.9576
H -1.6081 -0.4977 -2.0080
H 2.2265 -1.8831 1.5253
C -1.6042 0.4906 -0.0932
C 0.1803 -1.0618 -1.0109
H -0.6263 1.8696 -1.4154
C -0.6039 1.6182 -0.3537
H -1.8542 -1.5806 -0.6399
C -1.7034 0.0811 1.3841
H 0.0926 -0.6556 1.7449
H 3.1403 -0.0469 0.0119
H -2.5935 0.8673 -0.3664
H 1.5316 1.9764 -0.3185
O 2.1649 -0.9290 1.4362
H 0.9117 1.1932 1.1243
H -1.5877 0.9660 2.0202
H -0.8993 2.5112 0.1996
C 0.8172 1.2287 0.0361
O -0.8217 -0.9518 1.7922
H 1.7690 -0.9036 -2.2968
N 2.3918 -0.7345 0.0190
C -1.2926 -0.7130 -0.9863
H 0.4339 -2.1072 -0.8943